Distorted molecules, calculated positions (Å) and forces (eV/Å, ±0.009). Atoms in the order of the SMILES, hydrogens last

**C#CC/C=C(\C)N**

Energy above the relaxed shape: 0.221 eV

atom x y z Fx Fy Fz
C1 -2.224 -0.021 2.652 -0.217 0.313 0.198
C2 -1.375 -0.472 1.925 -0.606 0.037 0.593
C3 -0.365 -1.047 1.088 3.070 -0.159 0.428
C4 0.615 0.004 0.541 -1.235 -0.646 -0.940
C5 0.767 0.331 -0.760 0.753 0.655 1.431
C6 0.008 -0.237 -1.888 0.216 -1.189 -0.332
N7 1.792 1.249 -1.153 -0.574 0.474 -0.346
H8 -2.955 0.439 3.284 0.208 -0.195 -0.204
H9 0.305 -1.785 1.663 -1.249 0.885 -0.531
H10 -0.768 -1.588 0.276 -0.671 -0.661 -0.738
H11 1.155 0.517 1.291 0.655 0.507 0.546
H12 -0.445 0.518 -2.488 -0.416 0.780 -0.377
H13 0.692 -0.769 -2.558 -0.041 -0.008 0.074
H14 -0.776 -0.940 -1.594 0.210 0.239 0.064
H15 2.182 1.826 -0.396 -0.485 -0.590 -0.484
H16 1.454 1.864 -1.908 0.384 -0.444 0.621

**N#CC[C@H](CS)N=O**

Energy above the relaxed shape: 1.825 eV

atom x y z Fx Fy Fz
N1 2.700 -1.485 -0.852 -4.307 4.325 -0.380
C2 1.817 -0.641 -0.928 4.002 -4.911 0.137
C3 0.681 0.271 -0.921 3.657 2.957 -3.202
C4 0.174 0.449 0.401 -1.362 1.733 2.827
C5 -0.368 -0.731 1.139 -3.991 1.781 -4.468
S6 -1.804 -1.511 0.021 -0.501 2.218 1.614
N7 -0.915 1.491 0.418 -0.512 2.157 -2.938
O8 -1.039 2.165 -0.662 0.597 -2.450 3.523
H9 -0.052 0.123 -1.722 0.120 -0.442 0.502
H10 1.213 1.327 -1.251 -1.403 -2.295 0.708
H11 0.852 0.870 1.199 0.113 0.009 -1.227
H12 0.226 -1.504 1.036 3.342 -3.631 0.687
H13 -0.747 -0.392 2.020 -0.924 0.065 2.689
H14 -2.719 -0.441 0.301 1.169 -1.515 -0.470

**C=C/C=C/[C@H](OC=C)[S@@](C)=O**

Energy above the relaxed shape: 0.150 eV

atom x y z Fx Fy Fz
C1 -2.309 1.966 2.729 0.017 -0.042 -0.024
C2 -1.947 0.727 2.376 0.005 0.042 0.001
C3 -0.884 0.452 1.424 -0.026 -0.018 0.022
C4 -0.524 -0.788 1.070 0.021 0.023 -0.006
C5 0.549 -1.097 0.088 0.013 -0.016 0.002
O6 1.189 0.067 -0.338 -0.012 0.010 -0.004
C7 2.416 -0.097 -0.935 -0.003 -0.026 0.006
C8 3.106 0.955 -1.356 0.012 0.027 -0.004
S9 -0.187 -2.070 -1.319 0.012 0.022 0.046
C10 -0.985 -0.680 -2.122 1.535 1.337 2.973
O11 0.947 -2.474 -2.187 0.002 -0.003 -0.011
H12 -1.813 2.831 2.310 0.004 0.007 0.000
H13 -3.104 2.140 3.438 -0.015 0.003 0.015
H14 -2.456 -0.127 2.808 -0.002 -0.005 -0.003
H15 -0.362 1.299 0.996 0.005 0.001 -0.004
H16 -1.032 -1.647 1.491 -0.009 -0.002 -0.001
H17 1.271 -1.814 0.497 -0.003 0.002 0.001
H18 2.746 -1.120 -1.047 0.002 0.001 0.002
H19 4.067 0.799 -1.818 -0.014 0.008 0.004
H20 2.725 1.960 -1.252 0.006 -0.018 -0.002
H21 -1.741 -0.266 -1.459 0.030 0.025 0.053
H22 -0.229 0.061 -2.370 0.019 0.010 0.060
H23 -1.408 -1.047 -2.950 -1.602 -1.388 -3.126

**CN(C)C(=N)CCC(=O)O**

Energy above the relaxed shape: 0.145 eV

atom x y z Fx Fy Fz
C1 -1.510 1.828 -1.256 0.044 -0.003 -0.005
N2 -0.690 0.634 -1.202 -0.028 0.018 -0.074
C3 0.211 0.442 -2.325 -0.012 0.009 -0.017
C4 -0.409 0.110 0.032 -0.084 0.072 0.108
N5 -0.923 0.521 1.139 0.014 -0.065 -0.051
C6 0.535 -1.069 0.069 -0.017 -0.023 0.012
C7 0.611 -1.793 1.415 0.014 0.029 -0.020
C8 1.482 -1.100 2.450 0.179 -0.221 -0.036
O9 2.552 -1.540 2.789 -0.090 0.059 -0.001
O10 0.989 0.024 2.967 3.414 -0.909 2.001
H11 -1.709 2.068 -2.296 0.005 -0.007 -0.001
H12 -2.465 1.656 -0.763 -0.011 -0.003 0.006
H13 -1.021 2.688 -0.786 -0.011 -0.010 -0.004
H14 -0.333 0.639 -3.246 0.006 -0.010 0.011
H15 0.571 -0.580 -2.363 0.001 0.011 -0.001
H16 1.072 1.115 -2.281 0.019 0.007 -0.004
H17 -1.523 1.329 1.028 0.000 -0.005 -0.032
H18 0.205 -1.787 -0.684 0.009 -0.004 0.000
H19 1.532 -0.742 -0.234 0.016 -0.004 -0.009
H20 -0.395 -1.921 1.814 -0.015 0.006 0.007
H21 1.056 -2.772 1.257 0.000 0.022 0.018
H22 0.228 0.233 2.514 -3.454 1.029 -1.909

**NC(N)=S**

Energy above the relaxed shape: 1.067 eV

atom x y z Fx Fy Fz
N1 -0.950 -0.172 0.372 -6.505 -1.913 0.870
C2 0.324 0.014 0.355 -0.170 -0.550 6.667
N3 0.808 0.146 -0.778 1.432 2.912 -9.677
S4 1.119 0.055 1.806 0.979 0.071 0.446
H5 -1.484 -0.575 1.171 1.646 1.043 -0.411
H6 -1.430 -0.547 -0.427 0.357 0.300 -0.762
H7 1.722 0.533 -0.884 0.549 -0.153 0.368
H8 0.167 0.595 -1.581 1.710 -1.711 2.498

**C[N+](C)([O-])CCc1ccc(N)cc1**

Energy above the relaxed shape: 0.250 eV

atom x y z Fx Fy Fz
C1 -2.884 2.060 0.258 0.149 0.337 -0.115
N2 -1.793 1.994 -0.746 0.616 0.129 -0.578
C3 -1.268 3.363 -1.107 -4.420 0.897 4.207
O4 -2.264 1.418 -1.892 -0.068 -0.121 0.003
C5 -0.627 1.210 -0.214 -0.023 -0.073 0.030
C6 -0.983 -0.237 0.072 0.005 -0.025 0.010
C7 0.264 -1.063 0.233 0.023 -0.015 -0.026
C8 0.739 -1.433 1.488 -0.001 -0.007 -0.003
C9 1.903 -2.179 1.631 0.026 -0.008 0.020
C10 2.630 -2.574 0.509 -0.020 0.006 -0.009
N11 3.833 -3.276 0.646 0.022 -0.029 -0.021
C12 2.164 -2.204 -0.754 -0.029 0.018 0.018
C13 0.999 -1.462 -0.885 -0.008 0.006 0.038
H14 -3.257 1.053 0.399 0.036 -0.002 -0.037
H15 -2.522 2.483 1.195 -0.008 -0.006 0.003
H16 -3.667 2.676 -0.173 0.000 -0.005 0.012
H17 -2.179 3.900 -1.465 0.960 -0.372 -0.050
H18 -0.962 3.859 -0.146 0.132 -0.332 -0.984
H19 -0.550 3.285 -1.796 2.611 -0.409 -2.505
H20 0.115 1.256 -1.008 0.002 -0.017 0.006
H21 -0.238 1.715 0.673 -0.001 0.002 0.002
H22 -1.586 -0.315 0.977 0.004 0.003 0.004
H23 -1.580 -0.588 -0.770 -0.002 0.006 -0.010
H24 0.187 -1.144 2.374 -0.008 0.005 0.009
H25 2.252 -2.455 2.619 -0.008 0.006 -0.018
H26 4.074 -3.831 -0.158 -0.007 0.019 0.028
H27 3.892 -3.822 1.490 0.006 0.001 0.001
H28 2.716 -2.503 -1.636 0.013 -0.009 -0.018
H29 0.647 -1.193 -1.872 -0.002 -0.003 -0.017

**FC(F)(F)/C=C\P**

Energy above the relaxed shape: 2.738 eV

atom x y z Fx Fy Fz
F1 0.488 1.692 1.117 -1.009 -2.002 -2.948
C2 0.270 1.368 -0.234 -0.406 7.732 0.241
F3 1.265 2.212 -0.872 -2.392 -1.335 1.132
F4 -1.084 1.930 -0.581 3.420 -0.948 1.170
C5 0.362 0.141 -0.896 -0.177 0.444 2.629
C6 0.160 -0.952 -0.295 -0.744 -7.265 3.043
P7 -0.203 -1.426 1.478 7.262 5.622 0.448
H8 0.563 0.162 -1.855 1.222 0.507 -4.515
H9 0.384 -1.995 -0.754 -0.558 2.082 0.058
H10 -0.998 -2.291 1.344 -5.564 -6.375 -1.625
H11 -1.119 -0.561 1.925 -1.054 1.538 0.369

**CP(C)C(=O)CCC=O**

Energy above the relaxed shape: 0.163 eV

atom x y z Fx Fy Fz
C1 0.602 2.079 -0.392 0.011 0.013 -0.013
P2 1.723 0.793 0.302 -0.003 -0.012 -0.023
C3 1.563 1.124 2.092 0.001 0.010 0.021
C4 0.603 -0.681 0.211 0.004 0.098 -0.009
O5 0.365 -1.358 1.192 -0.011 -0.003 -0.054
C6 0.089 -1.092 -1.159 -0.363 1.897 -1.348
C7 -1.185 -1.906 -1.048 0.014 0.088 -0.079
C8 -2.330 -1.089 -0.521 -0.029 -0.004 0.011
O9 -2.251 0.088 -0.259 -0.015 0.014 0.015
H10 0.586 2.021 -1.479 0.005 0.005 0.022
H11 -0.413 1.995 -0.010 -0.009 -0.005 0.003
H12 1.016 3.049 -0.121 0.004 0.012 0.003
H13 0.519 1.187 2.396 -0.006 0.003 -0.001
H14 2.072 2.059 2.323 0.001 -0.013 -0.001
H15 2.040 0.320 2.647 0.002 0.005 -0.005
H16 0.880 -1.682 -1.628 -0.015 0.075 -0.055
H17 -0.079 -0.119 -1.840 0.378 -2.184 1.506
H18 -1.486 -2.318 -2.014 0.002 0.000 0.009
H19 -1.049 -2.753 -0.374 0.017 0.001 0.005
H20 -3.283 -1.628 -0.382 0.011 -0.001 -0.006